# Bond lengths and angles, calculated (gas phase, atoms numbered as in the SMILES, hydrogens last)

## OB(O)/C(=C/C1CCC1)C1CC1

| bond | length (Å) |
| --- | --- |
| O1-B2 | 1.364 |
| B2-O3 | 1.368 |
| B2-C4 | 1.564 |
| C4=C5 | 1.346 |
| C5-C6 | 1.485 |
| C6-C7 | 1.554 |
| C7-C8 | 1.543 |
| C8-C9 | 1.543 |
| C4-C10 | 1.497 |
| C10-C11 | 1.516 |
| C11-C12 | 1.502 |
| C9-C6 | 1.551 |
| C12-C10 | 1.500 |

| angle | value (degrees) |
| --- | --- |
| O1-B2-O3 | 117.9 |
| O1-B2-C4 | 120.0 |
| O3-B2-C4 | 122.0 |
| B2-C4-C5 | 119.1 |
| B2-C4-C10 | 118.2 |
| C5-C4-C10 | 122.7 |
| C4-C5-C6 | 128.0 |
| C5-C6-C7 | 118.1 |
| C5-C6-C9 | 118.0 |
| C7-C6-C9 | 87.2 |
| C6-C7-C8 | 88.5 |
| C7-C8-C9 | 87.9 |
| C8-C9-C6 | 88.6 |
| C4-C10-C11 | 119.3 |

## OB(O)/C(=C\C1CCC1)C1CC1

| bond | length (Å) |
| --- | --- |
| O1-B2 | 1.364 |
| B2-O3 | 1.368 |
| B2-C4 | 1.569 |
| C4=C5 | 1.345 |
| C5-C6 | 1.484 |
| C6-C7 | 1.552 |
| C7-C8 | 1.543 |
| C8-C9 | 1.543 |
| C4-C10 | 1.499 |
| C10-C11 | 1.516 |
| C11-C12 | 1.505 |
| C9-C6 | 1.552 |
| C12-C10 | 1.496 |

| angle | value (degrees) |
| --- | --- |
| O1-B2-O3 | 117.0 |
| O1-B2-C4 | 122.8 |
| O3-B2-C4 | 120.2 |
| B2-C4-C5 | 125.7 |
| B2-C4-C10 | 114.6 |
| C5-C4-C10 | 119.7 |
| C4-C5-C6 | 128.5 |
| C5-C6-C7 | 117.6 |
| C5-C6-C9 | 117.4 |
| C7-C6-C9 | 87.3 |
| C6-C7-C8 | 88.5 |
| C7-C8-C9 | 87.9 |
| C8-C9-C6 | 88.5 |
| C4-C10-C11 | 119.8 |

## O/N=C/[C@@H]1CC[C@H](B(O)O)CC1

| bond | length (Å) |
| --- | --- |
| O1-N2 | 1.407 |
| N2=C3 | 1.273 |
| C3-C4 | 1.491 |
| C4-C5 | 1.532 |
| C5-C6 | 1.526 |
| C6-C7 | 1.533 |
| C7-B8 | 1.583 |
| B8-O9 | 1.362 |
| B8-O10 | 1.369 |
| C7-C11 | 1.533 |
| C11-C12 | 1.525 |
| C12-C4 | 1.531 |

| angle | value (degrees) |
| --- | --- |
| O1-N2-C3 | 110.5 |
| N2-C3-C4 | 120.2 |
| C3-C4-C5 | 110.4 |
| C3-C4-C12 | 110.6 |
| C5-C4-C12 | 110.5 |
| C4-C5-C6 | 111.1 |
| C5-C6-C7 | 111.6 |
| C6-C7-B8 | 114.0 |
| C6-C7-C11 | 109.5 |
| B8-C7-C11 | 112.5 |
| C7-B8-O9 | 119.0 |
| C7-B8-O10 | 124.0 |
| O9-B8-O10 | 117.0 |
| C7-C11-C12 | 111.3 |